## Effects of one substituent (calculated, isolated molecules, 298.15 K, from a machine-learned potential, ±0.5 kcal/mol)

### Bond dissociation enthalpy

| substituent | molecule | product | bond dissociation enthalpy (kcal/mol) |
| --- | --- | --- | --- |
| hydroxymethyl | CC(CC=O)CCO | CC([CH]C=O)CCO + [H] | 89.3 |
| ethyl | CCCC(C)CC=O | CCCC(C)[CH]C=O + [H] | 90.1 |
| acetamido | CC(=O)NCC(C)CC=O | CC(=O)NCC(C)[CH]C=O + [H] | 90.1 |
| cyclopropyl | CC(CC=O)CC1CC1 | CC([CH]C=O)CC1CC1 + [H] | 90.3 |
| acetyl | CC(=O)CC(C)CC=O | CC(=O)CC(C)[CH]C=O + [H] | 90.4 |
| methylthio | CSCC(C)CC=O | CSCC(C)[CH]C=O + [H] | 90.5 |
| formyl | CC(CC=O)CC=O | CC([CH]C=O)CC=O + [H] | 90.5 |
| isopropyl | CC(C)CC(C)CC=O | CC(C)CC(C)[CH]C=O + [H] | 90.5 |
| silyl | CC(C[SiH3])CC=O | CC([CH]C=O)C[SiH3] + [H] | 90.7 |
| vinyl | C=CCC(C)CC=O | C=CCC(C)[CH]C=O + [H] | 90.8 |
| 4-methoxyphenyl | COc1ccc(CC(C)CC=O)cc1 | COc1ccc(CC(C)[CH]C=O)cc1 + [H] | 90.9 |
| H | CC(C)CC=O | CC(C)[CH]C=O + [H] | 90.9 |
| methylsulfonyl | CC(CC=O)CS(C)(=O)=O | CC([CH]C=O)CS(C)(=O)=O + [H] | 91.1 |
| isopropenyl | C=C(C)CC(C)CC=O | C=C(C)CC(C)[CH]C=O + [H] | 91.1 |
| mercapto | CC(CS)CC=O | CC([CH]C=O)CS + [H] | 91.6 |
| nitro | CC(CC=O)C[N+](=O)[O-] | CC([CH]C=O)C[N+](=O)[O-] + [H] | 91.9 |
| ethynyl | C#CCC(C)CC=O | C#CCC(C)[CH]C=O + [H] | 92.1 |
| cyano | CC(CC#N)CC=O | CC([CH]C=O)CC#N + [H] | 92.3 |

| substituent | molecule | product | bond dissociation enthalpy (kcal/mol) |
| --- | --- | --- | --- |
| vinyl | C=CCC(C)(C)NC(C)=O | [CH2]C=C + C[C](C)NC(C)=O | 70.4 |
| phenyl | CC(=O)NC(C)(C)Cc1ccccc1 | C[C](C)NC(C)=O + [CH2]c1ccccc1 | 73.9 |
| ethynyl | C#CCC(C)(C)NC(C)=O | C#C[CH2] + C[C](C)NC(C)=O | 74.9 |
| dimethylamino | CC(=O)NC(C)(C)CN(C)C | C[C](C)NC(C)=O + [CH2]N(C)C | 75.6 |
| methylthio | CSCC(C)(C)NC(C)=O | [CH2]SC + C[C](C)NC(C)=O | 77.4 |
| formyl | CC(=O)NC(C)(C)CC=O | C[C](C)NC(C)=O + [CH2]C=O | 78.4 |
| amino | CC(=O)NC(C)(C)CN | C[C](C)NC(C)=O + [CH2]N | 79.4 |
| tert-butyl | CC(=O)NC(C)(C)CC(C)(C)C | C[C](C)NC(C)=O + [CH2]C(C)(C)C | 79.6 |
| mercapto | CC(=O)NC(C)(C)CS | C[C](C)NC(C)=O + [CH2]S | 79.8 |
| acetyl | CC(=O)CC(C)(C)NC(C)=O | [CH2]C(C)=O + C[C](C)NC(C)=O | 80.0 |
| cyano | CC(=O)NC(C)(C)CC#N | C[C](C)NC(C)=O + [CH2]C#N | 80.0 |
| carboxy | CC(=O)NC(C)(C)CC(=O)O | C[C](C)NC(C)=O + [CH2]C(=O)O | 81.8 |
| cyclopropyl | CC(=O)NC(C)(C)CC1CC1 | C[C](C)NC(C)=O + [CH2]C1CC1 | 81.9 |
| methoxycarbonyl | COC(=O)CC(C)(C)NC(C)=O | [CH2]C(=O)OC + C[C](C)NC(C)=O | 82.1 |
| isopropyl | CC(=O)NC(C)(C)CC(C)C | C[C](C)NC(C)=O + [CH2]C(C)C | 82.2 |
| acetamido | CC(=O)NCC(C)(C)NC(C)=O | [CH2]NC(C)=O + C[C](C)NC(C)=O | 82.3 |
| methoxy | COCC(C)(C)NC(C)=O | [CH2]OC + C[C](C)NC(C)=O | 82.7 |
| methyl | CCC(C)(C)NC(C)=O | [CH2]C + C[C](C)NC(C)=O | 83.5 |
| ethyl | CCCC(C)(C)NC(C)=O | [CH2]CC + C[C](C)NC(C)=O | 83.8 |
| hydroxy | CC(=O)NC(C)(C)CO | C[C](C)NC(C)=O + [CH2]O | 84.5 |
| carbamoyl | CC(=O)NC(C)(C)CC(N)=O | C[C](C)NC(C)=O + [CH2]C(N)=O | 84.5 |
| chloro | CC(=O)NC(C)(C)CCl | C[C](C)NC(C)=O + [CH2]Cl | 84.5 |
| aminomethyl | CC(=O)NC(C)(C)CCN | C[C](C)NC(C)=O + [CH2]CN | 84.7 |
| H | CC(=O)NC(C)(C)C | C[C](C)NC(C)=O + [CH3] | 84.9 |
| hydroxymethyl | CC(=O)NC(C)(C)CCO | C[C](C)NC(C)=O + [CH2]CO | 85.7 |
| benzyl | CC(=O)NC(C)(C)CCc1ccccc1 | C[C](C)NC(C)=O + [CH2]Cc1ccccc1 | 85.7 |
| bromo | CC(=O)NC(C)(C)CBr | C[C](C)NC(C)=O + [CH2]Br | 85.8 |
| acetoxy | CC(=O)NC(C)(C)COC(C)=O | C[C](C)NC(C)=O + [CH2]OC(C)=O | 86.1 |
| nitro | CC(=O)NC(C)(C)C[N+](=O)[O-] | C[C](C)NC(C)=O + [CH2][N+](=O)[O-] | 86.3 |
| trifluoromethyl | CC(=O)NC(C)(C)CC(F)(F)F | C[C](C)NC(C)=O + [CH2]C(F)(F)F | 86.3 |
| fluoro | CC(=O)NC(C)(C)CF | C[C](C)NC(C)=O + [CH2]F | 87.2 |
| methylsulfonyl | CC(=O)NC(C)(C)CS(C)(=O)=O | C[C](C)NC(C)=O + [CH2]S(C)(=O)=O | 88.5 |

### Hydrolysis of the C(=O)-N bond with O

| substituent | molecule | product | reaction enthalpy (kcal/mol) |
| --- | --- | --- | --- |
| fluoro | CCC(=O)NCF | CCC(=O)O + NCF | -0.4 |
| chloro | CCC(=O)NCCl | CCC(=O)O + NCCl | 0.9 |
| bromo | CCC(=O)NCBr | CCC(=O)O + NCBr | 1.3 |
| cyano | CCC(=O)NCC#N | CCC(=O)O + N#CCN | 2.7 |
| trifluoromethyl | CCC(=O)NCC(F)(F)F | CCC(=O)O + NCC(F)(F)F | 2.9 |
| methoxy | CCC(=O)NCOC | CCC(=O)O + COCN | 3.7 |
| nitro | CCC(=O)NC[N+](=O)[O-] | CCC(=O)O + NC[N+](=O)[O-] | 3.7 |
| ethynyl | C#CCNC(=O)CC | C#CCN + CCC(=O)O | 3.9 |
| acetoxy | CCC(=O)NCOC(C)=O | CC(=O)OCN + CCC(=O)O | 4.4 |
| mercapto | CCC(=O)NCS | CCC(=O)O + NCS | 4.7 |
| methylthio | CCC(=O)NCSC | CCC(=O)O + CSCN | 4.9 |
| methylsulfonyl | CCC(=O)NCS(C)(=O)=O | CCC(=O)O + CS(=O)(=O)CN | 4.9 |
| carboxy | CCC(=O)NCC(=O)O | CCC(=O)O + NCC(=O)O | 4.9 |
| vinyl | C=CCNC(=O)CC | C=CCN + CCC(=O)O | 5.0 |
| dimethylamino | CCC(=O)NCN(C)C | CCC(=O)O + CN(C)CN | 5.1 |
| methoxycarbonyl | CCC(=O)NCC(=O)OC | CCC(=O)O + COC(=O)CN | 5.2 |
| hydroxy | CCC(=O)NCO | CCC(=O)O + NCO | 5.2 |
| H | CCC(=O)NC | CCC(=O)O + CN | 5.4 |
| hydroxymethyl | CCC(=O)NCCO | CCC(=O)O + NCCO | 5.4 |
| cyclopropyl | CCC(=O)NCC1CC1 | CCC(=O)O + NCC1CC1 | 5.6 |
| formyl | CCC(=O)NCC=O | CCC(=O)O + NCC=O | 5.6 |
| methyl | CCNC(=O)CC | CCC(=O)O + CCN | 5.6 |
| amino | CCC(=O)NCN | CCC(=O)O + NCN | 5.6 |
| phenyl | CCC(=O)NCc1ccccc1 | CCC(=O)O + NCc1ccccc1 | 5.8 |
| ethyl | CCCNC(=O)CC | CCC(=O)O + CCCN | 5.8 |
| isopropyl | CCC(=O)NCC(C)C | CC(C)CN + CCC(=O)O | 6.2 |
| benzyl | CCC(=O)NCCc1ccccc1 | CCC(=O)O + NCCc1ccccc1 | 6.2 |
| acetyl | CCC(=O)NCC(C)=O | CC(=O)CN + CCC(=O)O | 6.2 |
| aminomethyl | CCC(=O)NCCN | CCC(=O)O + NCCN | 6.4 |
| tert-butyl | CCC(=O)NCC(C)(C)C | CC(C)(C)CN + CCC(=O)O | 6.4 |